Geometry, computed (isolated molecules, Å, at the energy minimum)

22
C8H11NO2
C -0.998 -0.888 0.482
H 2.523 1.968 -1.008
H -1.289 -2.808 -0.423
O -0.758 2.662 0.938
C -0.508 -2.053 -0.359
C -0.062 0.326 0.648
O -3.227 -0.875 -0.536
N -2.219 1.079 0.136
H -0.261 -1.736 -1.371
H 0.380 -2.500 0.083
C 2.155 1.360 -0.196
H 2.232 1.813 0.781
H -2.992 1.696 -0.051
H 2.785 -0.536 -1.183
H 0.552 0.524 -1.456
C 0.958 0.495 -0.452
H -1.260 -1.259 1.477
C -2.290 -0.291 -0.056
C 2.314 -0.132 -0.300
H 2.509 -0.681 0.610
C -1.004 1.524 0.630
H 0.460 0.313 1.605
SMILES: C[C@@H]1C(=O)NC(=O)[C@@H]1C1CC1

22
C8H11NO2
C -1.766 -1.723 1.036
H -2.856 0.135 1.598
H 0.470 2.792 -1.551
O 1.503 -2.373 0.404
H -1.061 1.962 -1.235
C -0.817 -0.566 1.050
C 0.650 1.055 -0.289
H -1.719 -2.389 0.188
O 2.929 1.783 -0.807
N 2.493 -0.386 -0.186
H -2.589 -0.062 -0.191
C -2.283 -0.329 0.810
H -0.317 -0.744 -1.007
C 0.150 -0.383 -0.085
H -1.989 -2.203 1.976
H 0.106 1.270 -2.367
H 3.445 -0.715 -0.192
H 0.516 1.615 0.641
C 2.152 0.923 -0.478
C 1.417 -1.213 0.095
C -0.000 1.819 -1.430
H -0.433 -0.269 2.018
SMILES: C[C@@H]1C(=O)NC(=O)[C@H]1C1CC1

20
C7H9NO3
H 1.365 -1.801 1.937
C 1.020 -1.439 0.971
C 0.536 0.002 1.111
C 0.274 -0.068 -1.460
H 0.313 0.219 -3.641
C -0.048 0.628 -0.171
H 1.837 -1.497 0.256
H -2.672 0.424 1.832
C 0.497 0.689 -2.685
N -1.759 0.399 1.406
H 0.217 -2.095 0.633
C -1.550 0.686 0.071
H 1.346 0.609 1.511
O -2.411 0.946 -0.731
H -0.073 -1.091 -1.555
H 0.289 1.664 -0.261
O 1.599 0.143 -1.947
C -0.615 0.041 2.104
H 0.417 1.768 -2.658
O -0.582 -0.228 3.276
SMILES: C[C@@H]1C(=O)NC(=O)[C@@H]1[C@H]1CO1